Enthalpies of isomers (computed, gas phase, 298.15 K)

C6H10O2S2 (±0.2 kcal/mol):

isomer: ΔH relative to the lowest isomer listed (kcal/mol)
C1OC[C@H]2SCSC[C@H]2O1: 3.8
C1OC[C@H]2SCSC[C@@H]2O1: 0.0

C9H20N2O (±0.5 kcal/mol):

CO/C(CN(C)C)=N/CC(C)C: 44.5
CN(C)CN(C=O)CC(C)(C)C: 23.8
CC(=O)NCCCCCN(C)C: 21.7
CCC(CC)C(=O)NCN(C)C: 18.4
CC[C@H](CCN(C)C)NC(C)=O: 16.9
CC(=O)NC[C@H](CN)C(C)(C)C: 7.7
CC(=O)NC[C@H](N)CC(C)(C)C: 5.8
CC(C)CNC(=O)NCC(C)C: 0.0

C8H18ClN (±0.5 kcal/mol):

CC(C)[C@H](Cl)CCN(C)C: 6.6
CC(C)(C)[C@H](CN)CCCl: 0.0

C6H9F3N2O (±0.2 kcal/mol):

CC(=O)NC/C=N\CC(F)(F)F: 5.4
CC(=O)NC/C=N/CC(F)(F)F: 0.0

C11H13NO (±0.2 kcal/mol):

NCC(=O)/C=C\Cc1ccccc1: 1.9
NCC(=O)/C=C/Cc1ccccc1: 0.0

C17H15Cl (±0.8 kcal/mol):

Clc1ccc(/C=C/c2cccc(C3CC3)c2)cc1: 7.7
C=C(/C=C/c1ccc(Cl)cc1)Cc1ccccc1: 0.0

C9H16FNOS2 (±0.6 kcal/mol):

CN[C@H]1CSC[C@H]2S[C@H](OC)C[C@@]21F: 1.9
CN(CO)[C@H]1CC[C@H]2CSCS[C@]21F: 0.0

C18H23N3O3 (±1 kcal/mol):

COc1nocc1CC(=O)[C@H]1Cc2cnc(C(C)(C)C)cc2CN1: 27.0
NCc1ccc2ccc(NO)cc2c1C(=O)O[C@H]1CCCCCN1: 12.0
CC(=O)N1C[C@H](N(C)c2cccc(C#N)c2)C[C@@H](CCO)[C@@H]1C=O: 0.0